# Calculated enthalpies of homolysis of CC(=O)OC1CC(=O)N(C(N)=O)C1 (isolated molecules, 298.15 K, from a machine-learned potential, ±0.6 kcal/mol)

bond: radicals formed | enthalpy of homolysis (kcal/mol)
- C-O: CC([O])=O + NC(=O)N1C[CH]CC1=O | 88.0
- C-H: CC(=O)OC1[CH]N(C(N)=O)C(=O)C1 + [H] | 95.2
- C-C: [CH3] + NC(=O)N1CC(O[C]=O)CC1=O | 95.4
- C-H: CC(=O)OC1[CH]C(=O)N(C(N)=O)C1 + [H] | 97.0
- C-H: [CH2]C(=O)OC1CC(=O)N(C(N)=O)C1 + [H] | 98.6
- C-H: CC(=O)O[C]1CC(=O)N(C(N)=O)C1 + [H] | 99.5
- C-O: C[C]=O + NC(=O)N1CC([O])CC1=O | 101.3
- C-N: CC(=O)OC1C[N]C(=O)C1 + N[C]=O | 103.7
- C-N: CC(=O)OC1CC(=O)N([C]=O)C1 + [NH2] | 105.6
- N-H: CC(=O)OC1CC(=O)N(C([NH])=O)C1 + [H] | 115.9